# Isomers (calculated, gas phase, 298.15 K)

## C13H16N4O2 (±1.2 kJ/mol)

isomer	enthalpy above the lowest of these (kJ/mol)
NC(=O)N1CC[C@@H]2C[C@@H](C(=O)Nc3ccccn3)[C@@H]21	0.0
NC(=O)N1CC[C@@H]2C[C@H](C(=O)Nc3ccccn3)[C@@H]21	6.7
NC(=O)N1CC[C@@H]2C[C@H](C(=O)Nc3ccccn3)[C@H]21	103.4
NC(=O)N1CC[C@@H]2C[C@@H](C(=O)Nc3ccccn3)[C@H]21	107.0

## C15H12O (±1.1 kJ/mol)

isomer	enthalpy above the lowest of these (kJ/mol)
O=C/C=C/c1cccc(-c2ccccc2)c1	0.0
O=C/C=C\c1cccc(-c2ccccc2)c1	15.4

## C10H9F3Si (±3 kJ/mol)

isomer	enthalpy above the lowest of these (kJ/mol)
C#C[SiH2]Cc1ccc(C(F)(F)F)cc1	0.0
FC(F)(F)c1ccc(CC#C[SiH3])cc1	25.6
FC(F)(F)c1ccc(C=C=C[SiH3])cc1	27.9
FC(F)(F)c1ccc(C2=C[C@@H]2[SiH3])cc1	124.4

## C17H23N3O2 (±4 kJ/mol)

isomer	enthalpy above the lowest of these (kJ/mol)
CN[C@@H]1CC[C@@H](OCc2cccc3nnccc23)[C@H](OC)C1	0.0
CC(C)(C)[C@@H](COCc1nnc2ccccc2n1)C1COC1	74.5
C=C[C@@]1(CC(=O)C2CCCCCC2)Cc2nc(CO)nnc21	104.6

## C6H4BrN3O2 (±2 kJ/mol)

isomer	enthalpy above the lowest of these (kJ/mol)
N#Cc1nncc(OCO)c1Br	0.0
O=C(/C=N/O)c1nccnc1Br	33.1

## C9H11BrOS (±0.9 kJ/mol)

isomer	enthalpy above the lowest of these (kJ/mol)
Br[C@@H](CC[C@H]1CO1)c1cccs1	0.0
Br[C@@H](CC[C@@H]1CO1)c1cccs1	3.2